# Calculated bond dissociation enthalpies of C#CCN=CCC1CC1 (gas phase, 298.15 K, ±0.02 eV)

bond	radicals formed	bond dissociation enthalpy (eV)
C-N	C#C[CH2] + [N]=CCC1CC1	2.655
C-H	C#C[CH]N=CCC1CC1 + hydrogen atom, [H]	3.464
C-H	C#CCN=C[CH]C1CC1 + hydrogen atom, [H]	3.632
C-C	C#CCN=C[CH2] + [CH]1CC1	3.805
C-C	[CH]=NCC#C + [CH2]C1CC1	3.815
C-H	C#CCN=[C]CC1CC1 + hydrogen atom, [H]	4.239
C-H	C#CCN=CC[C]1CC1 + hydrogen atom, [H]	4.635
C-H	C#CCN=CCC1[CH]C1 + hydrogen atom, [H]	4.724
C-C	[C]#C + [CH2]N=CCC1CC1	4.812
C-H	[C]#CCN=CCC1CC1 + hydrogen atom, [H]	5.781